Bond strengths (calculated, isolated molecules, 298.15 K, ±2 kJ/mol)

C#CCC#CCC#N:

bond: radicals formed, bond dissociation enthalpy (kJ/mol)
C-C: [C]#C + [CH2]C#CCC#N, 465.1
C-C: C#C[CH2] + [C]#CCC#N, 468.1
C-C: [C]#CCC#C + [CH2]C#N, 478.6
C-C: C#CCC#C[CH2] + [C]#N, 441.7
C-H: [C]#CCC#CCC#N + [H], 559.6
C-H: C#C[CH]C#CCC#N + [H], 339.2
C-H: C#CCC#C[CH]C#N + [H], 349.5

COC(=O)c1ccnc(C(=O)O)n1:

C-O: [CH3] + [O]C(=O)c1ccnc(C(=O)O)n1, 379.1
C-O: C[O] + O=[C]c1ccnc(C(=O)O)n1, 430.1
C-C: CO[C]=O + O=C(O)c1n[c]ccn1, 415.1
C-C: COC(=O)c1ccn[c]n1 + O=[C]O, 413.7
C-O: COC(=O)c1ccnc([C]=O)n1 + [OH], 459.9
C-H: [CH2]OC(=O)c1ccnc(C(=O)O)n1 + [H], 417.6
C-H: COC(=O)c1[c]cnc(C(=O)O)n1 + [H], 488.9
C-H: COC(=O)c1c[c]nc(C(=O)O)n1 + [H], 451.9
O-H: COC(=O)c1ccnc(C([O])=O)n1 + [H], 462.7

CCCNC(=O)OCC(N)=O:

C-C: [CH3] + [CH2]CNC(=O)OCC(N)=O, 379.1
C-C: [CH2]C + [CH2]NC(=O)OCC(N)=O, 350.6
C-N: [CH2]CC + [NH]C(=O)OCC(N)=O, 407.6
C-N: CCC[NH] + NC(=O)CO[C]=O, 431.4
C-O: CCCN[C]=O + NC(=O)C[O], 409.8
C-O: CCCNC([O])=O + [CH2]C(N)=O, 356.5
C-C: [CH2]OC(=O)NCCC + N[C]=O, 360.8
C-N: CCCNC(=O)OC[C]=O + [NH2], 419.0
C-H: [CH2]CCNC(=O)OCC(N)=O + [H], 424.8
C-H: C[CH]CNC(=O)OCC(N)=O + [H], 415.9
C-H: CC[CH]NC(=O)OCC(N)=O + [H], 395.4
N-H: CCC[N]C(=O)OCC(N)=O + [H], 451.4
C-H: CCCNC(=O)O[CH]C(N)=O + [H], 388.2
N-H: CCCNC(=O)OCC([NH])=O + [H], 475.2

C=COCc1ccc(OC)cc1:

C-O: [CH]=C + COc1ccc(C[O])cc1, 421.4
C-O: C=C[O] + [CH2]c1ccc(OC)cc1, 219.8
C-C: [CH2]OC=C + COc1cc[c]cc1, 425.2
C-O: C=COCc1cc[c]cc1 + C[O], 426.7
C-O: C=COCc1ccc([O])cc1 + [CH3], 270.0
C-H: [CH]=COCc1ccc(OC)cc1 + [H], 471.5
C-H: C=[C]OCc1ccc(OC)cc1 + [H], 459.0
C-H: C=CO[CH]c1ccc(OC)cc1 + [H], 358.7
C-H: C=COCc1[c]cc(OC)cc1 + [H], 471.3
C-H: C=COCc1c[c]c(OC)cc1 + [H], 471.3
C-H: [CH2]Oc1ccc(COC=C)cc1 + [H], 408.7

CN(Cc1ccncc1)[N+](=O)[O-]:

C-N: [CH3] + O=[N+]([O-])[N]Cc1ccncc1, 358.3
C-N: C[N][N+](=O)[O-] + [CH2]c1ccncc1, 304.6
C-C: [CH2]N(C)[N+](=O)[O-] + [c]1ccncc1, 394.2
C-H: [CH2]N(Cc1ccncc1)[N+](=O)[O-] + [H], 393.9
C-H: CN([CH]c1ccncc1)[N+](=O)[O-] + [H], 359.4
C-H: CN(Cc1[c]cncc1)[N+](=O)[O-] + [H], 471.7
C-H: CN(Cc1c[c]ncc1)[N+](=O)[O-] + [H], 450.7
N-N: C[N]Cc1ccncc1 + O=[N+][O-], 194.7

CCCOc1cccc(CC)c1:

C-C: [CH3] + [CH2]COc1cccc(CC)c1, 379.7
C-C: [CH2]C + [CH2]Oc1cccc(CC)c1, 366.9
C-O: [CH2]CC + CCc1cccc([O])c1, 281.2
C-O: CCC[O] + CCc1c[c]ccc1, 426.0
C-C: CCCOc1c[c]ccc1 + [CH2]C, 426.3
C-C: [CH2]c1cccc(OCCC)c1 + [CH3], 323.7
C-H: [CH2]CCOc1cccc(CC)c1 + [H], 425.3
C-H: C[CH]COc1cccc(CC)c1 + [H], 418.8
C-H: CC[CH]Oc1cccc(CC)c1 + [H], 403.0
C-H: CCCOc1[c]ccc(CC)c1 + [H], 472.0
C-H: CCCOc1c[c]cc(CC)c1 + [H], 469.6
C-H: CCCOc1cc[c]c(CC)c1 + [H], 475.0
C-H: C[CH]c1cccc(OCCC)c1 + [H], 366.7
C-H: [CH2]Cc1cccc(OCCC)c1 + [H], 425.0
C-H: CCCOc1[c]c(CC)ccc1 + [H], 470.5